Deprotonation enthalpies (calculated, isolated molecules, 298.15 K, machine-learned potential, ±2 kJ/mol)

**CC(C)c1cc(C(=O)O)ccn1**

ion formed: atom | deprotonation enthalpy (kJ/mol)
- CC(C)c1cc(C(=O)[O-])ccn1: O | 1398

**CC(C)c1cc(CN)ccn1**

- CC(C)c1cc(C[NH-])ccn1: N | 1614